Computed geometry and vibrations (isolated molecules, Å, at the energy minimum)

C=Cc1cc2cccc(CO)c2[nH]1, C11H11NO:

Vibrational wavenumbers, cm⁻¹: 64, 96, 120, 140, 162, 223, 271, 296, 341, 378, 388, 491, 510, 526, 568, 580, 587, 602, 656, 731, 755, 759, 787, 818, 883, 905, 906, 967, 974, 992, 1008, 1038, 1055, 1066, 1082, 1162, 1185, 1201, 1245, 1274, 1317, 1326, 1349, 1379, 1388, 1416, 1440, 1466, 1480, 1510, 1535, 1571, 1643, 1656, 1686, 3036, 3088, 3152, 3171, 3180, 3186, 3203, 3246, 3248, 3656, 3830
Zero-point energy: 514 kJ/mol
Entropy at 298.15 K (vibrations below 60 cm^-1 counted as 60): 434.8 J/(mol K)
Rotational constants (GHz): 1.230, 0.676, 0.444

24
C11H11NO
C 1.769 1.897 2.928
C 0.569 1.304 2.914
C -0.039 0.658 1.770
C -1.281 0.072 1.683
C -1.421 -0.441 0.356
C -2.430 -1.131 -0.332
C -2.210 -1.493 -1.648
C -1.005 -1.171 -2.299
C 0.006 -0.474 -1.657
C 1.270 -0.058 -2.349
O 2.434 -0.286 -1.555
C -0.223 -0.129 -0.321
N 0.592 0.548 0.548
H 2.396 1.949 2.048
H 2.151 2.353 3.828
H -0.027 1.285 3.817
H -2.001 0.025 2.482
H -3.361 -1.381 0.160
H -2.973 -2.033 -2.190
H -0.866 -1.464 -3.332
H 1.267 1.017 -2.532
H 1.351 -0.562 -3.315
H 2.473 -1.225 -1.360
H 1.559 0.741 0.356

S/C=C/C=N/c1ccco1, C7H7NOS:

Vibrational wavenumbers, cm⁻¹: 57, 76, 95, 168, 203, 273, 308, 327, 386, 436, 544, 605, 680, 740, 743, 814, 826, 828, 881, 894, 942, 957, 972, 993, 1027, 1104, 1182, 1191, 1236, 1253, 1281, 1309, 1379, 1418, 1532, 1606, 1628, 1653, 2703, 3083, 3170, 3180, 3263, 3277, 3291
Zero-point energy: 326 kJ/mol
Entropy at 298.15 K (vibrations below 60 cm^-1 counted as 60): 408.5 J/(mol K)
Rotational constants (GHz): 6.633, 0.353, 0.335

17
C7H7NOS
S -4.186 1.760 2.100
C -2.615 1.540 1.387
C -2.066 0.390 0.960
C -0.744 0.363 0.384
N -0.233 -0.747 -0.019
C 1.023 -0.750 -0.564
C 1.749 -1.796 -1.050
C 2.989 -1.252 -1.501
C 2.928 0.080 -1.257
O 1.739 0.413 -0.685
H -4.565 0.478 2.043
H -2.064 2.469 1.305
H -2.592 -0.553 1.031
H -0.208 1.310 0.305
H 1.418 -2.818 -1.074
H 3.816 -1.777 -1.945
H 3.613 0.891 -1.420

S/C=C\C=N/c1ccco1, C7H7NOS:

Vibrational wavenumbers, cm⁻¹: 23, 47, 115, 154, 160, 205, 308, 384, 490, 514, 606, 652, 681, 715, 740, 751, 763, 829, 885, 894, 931, 932, 965, 987, 1028, 1105, 1108, 1182, 1213, 1246, 1258, 1371, 1418, 1452, 1519, 1586, 1628, 1636, 2730, 3109, 3201, 3247, 3262, 3277, 3289
Zero-point energy: 327 kJ/mol
Entropy at 298.15 K (vibrations below 60 cm^-1 counted as 60): 409.5 J/(mol K)
Rotational constants (GHz): 4.666, 0.461, 0.420

17
C7H7NOS
S 0.364 1.386 3.977
C 1.264 0.980 2.531
C 0.716 0.547 1.379
C -0.716 0.387 1.214
N -1.400 -0.019 0.200
C -0.894 -0.417 -1.001
C -1.599 -0.835 -2.094
C -0.645 -1.145 -3.106
C 0.572 -0.896 -2.562
O 0.452 -0.452 -1.284
H 1.424 1.788 4.681
H 2.336 1.090 2.608
H 1.376 0.318 0.559
H -1.321 0.655 2.077
H -2.670 -0.902 -2.141
H -0.834 -1.504 -4.102
H 1.576 -0.982 -2.936

S/C=C\C=N\c1ccco1, C7H7NOS:

Vibrational wavenumbers, cm⁻¹: 42, 98, 101, 190, 207, 326, 335, 453, 472, 524, 604, 652, 676, 730, 739, 743, 818, 848, 880, 895, 945, 964, 996, 1015, 1030, 1041, 1108, 1184, 1232, 1250, 1286, 1389, 1418, 1428, 1532, 1574, 1624, 1643, 2553, 3103, 3175, 3193, 3264, 3275, 3292
Zero-point energy: 328 kJ/mol
Entropy at 298.15 K (vibrations below 60 cm^-1 counted as 60): 398.0 J/(mol K)
Rotational constants (GHz): 3.196, 0.550, 0.469

17
C7H7NOS
S 0.562 3.384 -0.917
C -0.356 3.317 0.545
C -0.792 2.237 1.233
C -0.598 0.843 0.920
N 0.062 0.425 -0.112
C 0.204 -0.920 -0.327
C 0.859 -1.569 -1.330
C 0.705 -2.965 -1.073
C -0.029 -3.061 0.062
O -0.349 -1.826 0.537
H 0.648 2.045 -1.057
H -0.593 4.301 0.929
H -1.358 2.433 2.133
H -1.042 0.129 1.612
H 1.381 -1.093 -2.140
H 1.090 -3.786 -1.650
H -0.395 -3.892 0.636